# Effects of one substituent (computed, gas phase, 298.15 K, ±2 kJ/mol)

## Bond dissociation enthalpy

| substituent | molecule | product | bond dissociation enthalpy (kJ/mol) |
| --- | --- | --- | --- |
| formyl | N#CCOC(=O)C(N)C=O | N#CCOC(=O)[C](N)C=O + [H] | 284.7 |
| acetyl | CC(=O)C(N)C(=O)OCC#N | CC(=O)[C](N)C(=O)OCC#N + [H] | 294.3 |
| carboxy | N#CCOC(=O)C(N)C(=O)O | N#CCOC(=O)[C](N)C(=O)O + [H] | 299.9 |
| phenyl | N#CCOC(=O)C(N)c1ccccc1 | N#CCOC(=O)[C](N)c1ccccc1 + [H] | 308.9 |
| methoxycarbonyl | COC(=O)C(N)C(=O)OCC#N | COC(=O)[C](N)C(=O)OCC#N + [H] | 313.8 |
| amino | N#CCOC(=O)C(N)N | N#CCOC(=O)[C](N)N + [H] | 314.7 |
| cyclopropyl | N#CCOC(=O)C(N)C1CC1 | N#CCOC(=O)[C](N)C1CC1 + [H] | 323.3 |
| dimethylamino | CN(C)C(N)C(=O)OCC#N | CN(C)[C](N)C(=O)OCC#N + [H] | 323.8 |
| aminomethyl | N#CCOC(=O)C(N)CN | N#CCOC(=O)[C](N)CN + [H] | 326.2 |
| methylthio | CSC(N)C(=O)OCC#N | CS[C](N)C(=O)OCC#N + [H] | 326.8 |
| mercapto | N#CCOC(=O)C(N)S | N#CCOC(=O)[C](N)S + [H] | 327.3 |
| ethyl | CCC(N)C(=O)OCC#N | CC[C](N)C(=O)OCC#N + [H] | 327.9 |
| isopropyl | CC(C)C(N)C(=O)OCC#N | CC(C)[C](N)C(=O)OCC#N + [H] | 330.3 |
| tert-butyl | CC(C)(C)C(N)C(=O)OCC#N | CC(C)(C)[C](N)C(=O)OCC#N + [H] | 335.0 |
| trifluoromethyl | N#CCOC(=O)C(N)C(F)(F)F | N#CCOC(=O)[C](N)C(F)(F)F + [H] | 338.2 |
| methoxy | COC(N)C(=O)OCC#N | CO[C](N)C(=O)OCC#N + [H] | 339.4 |
| carbamoyl | N#CCOC(=O)C(N)C(N)=O | N#CCOC(=O)[C](N)C(N)=O + [H] | 342.8 |
| hydroxy | N#CCOC(=O)C(N)O | N#CCOC(=O)[C](N)O + [H] | 345.4 |
| chloro | N#CCOC(=O)C(N)Cl | N#CCOC(=O)[C](N)Cl + [H] | 348.6 |
| fluoro | N#CCOC(=O)C(N)F | N#CCOC(=O)[C](N)F + [H] | 364.1 |

| substituent | molecule | product | bond dissociation enthalpy (kJ/mol) |
| --- | --- | --- | --- |
| amino | CCC(=O)N(C)CN | [CH2]N(CN)C(=O)CC + [H] | 380.5 |
| hydroxymethyl | CCC(=O)N(C)CCO | [CH2]N(CCO)C(=O)CC + [H] | 381.8 |
| ethyl | CCCN(C)C(=O)CC | [CH2]N(CCC)C(=O)CC + [H] | 382.5 |
| phenyl | CCC(=O)N(C)Cc1ccccc1 | [CH2]N(Cc1ccccc1)C(=O)CC + [H] | 386.0 |
| 4-cyanophenyl | CCC(=O)N(C)Cc1ccc(C#N)cc1 | [CH2]N(Cc1ccc(C#N)cc1)C(=O)CC + [H] | 386.5 |
| benzyl | CCC(=O)N(C)CCc1ccccc1 | [CH2]N(CCc1ccccc1)C(=O)CC + [H] | 386.9 |
| hydroxy | CCC(=O)N(C)CO | [CH2]N(CO)C(=O)CC + [H] | 387.1 |
| acetamido | CCC(=O)N(C)CNC(C)=O | [CH2]N(CNC(C)=O)C(=O)CC + [H] | 388.4 |
| ethynyl | C#CCN(C)C(=O)CC | C#CCN([CH2])C(=O)CC + [H] | 388.4 |
| methylthio | CCC(=O)N(C)CSC | [CH2]N(CSC)C(=O)CC + [H] | 388.6 |
| trifluoromethyl | CCC(=O)N(C)CC(F)(F)F | [CH2]N(CC(F)(F)F)C(=O)CC + [H] | 389.9 |
| methoxymethyl | CCC(=O)N(C)CCOC | [CH2]N(CCOC)C(=O)CC + [H] | 391.3 |
| cyano | CCC(=O)N(C)CC#N | [CH2]N(CC#N)C(=O)CC + [H] | 391.5 |
| methylsulfonyl | CCC(=O)N(C)CS(C)(=O)=O | [CH2]N(CS(C)(=O)=O)C(=O)CC + [H] | 393.9 |
| mercapto | CCC(=O)N(C)CS | [CH2]N(CS)C(=O)CC + [H] | 394.9 |
| acetoxy | CCC(=O)N(C)COC(C)=O | [CH2]N(COC(C)=O)C(=O)CC + [H] | 395.3 |
| chloro | CCC(=O)N(C)CCl | [CH2]N(CCl)C(=O)CC + [H] | 396.6 |
| nitro | CCC(=O)N(C)C[N+](=O)[O-] | [CH2]N(C[N+](=O)[O-])C(=O)CC + [H] | 397.5 |
| fluoro | CCC(=O)N(C)CF | [CH2]N(CF)C(=O)CC + [H] | 399.2 |
| bromo | CCC(=O)N(C)CBr | [CH2]N(CBr)C(=O)CC + [H] | 400.3 |

## Exchange of bromine for chlorine with Cl

| substituent | molecule | product | reaction enthalpy (kJ/mol) |
| --- | --- | --- | --- |
| carbamoyl | NC(=O)C(Br)CCC=O | NC(=O)C(Cl)CCC=O + Br | 6.9 |
| 2-hydroxyethyl | O=CCCC(Br)CCO | O=CCCC(Cl)CCO + Br | 8.1 |
| H | O=CCCCBr | O=CCCCCl + Br | 9.0 |
| 4-methoxyphenyl | COc1ccc(C(Br)CCC=O)cc1 | COc1ccc(C(Cl)CCC=O)cc1 + Br | 9.3 |
| cyano | N#CC(Br)CCC=O | N#CC(Cl)CCC=O + Br | 10.4 |
| acetamido | CC(=O)NC(Br)CCC=O | CC(=O)NC(Cl)CCC=O + Br | 14.0 |